Isomers (calculated, isolated molecules, 298.15 K):

**C13H12OS (±1 kJ/mol)**

isomer: enthalpy above the lowest of these (kJ/mol)
- O/C(=C\c1ccccc1)Cc1cccs1: 0.0
- O/C(=C/c1ccccc1)Cc1cccs1: 8.3

**C10H20O (±0.9 kJ/mol)**

- CC[C@H]1CCC[C@@H](C(C)C)O1: 0.0
- CC[C@H]1CCC[C@H](C(C)C)O1: 11.2

**C10H8BrF3O (±3 kJ/mol)**

- O=C(CBr)Cc1ccc(C(F)(F)F)cc1: 0.0
- O=CC[C@H](Br)c1ccc(C(F)(F)F)cc1: 14.4
- O=C[C@H](Br)Cc1ccc(C(F)(F)F)cc1: 15.3
- O=C[C@H](CBr)c1ccc(C(F)(F)F)cc1: 17.2
- O[C@H](Br)/C=C/c1ccc(C(F)(F)F)cc1: 38.7
- FC(F)(F)c1ccc(/C=C\OCBr)cc1: 79.1

**C12H18N2OSi (±3 kJ/mol)**

- C[Si](C)(C)[C@H]1C(=O)N[C@@H]1c1ccc(N)cc1: 0.0
- C[Si](C)(C)C[C@](O)(C#N)c1ccc(N)cc1: 20.4
- C[Si](C)(C)[C@H]1NC(=O)[C@@H]1c1ccc(N)cc1: 26.7
- C[C@](N)(c1cccc2conc12)[Si](C)(C)C: 168.2
- C=CC[Si@](C)(C/C=C/C=N\O)c1cc[nH]c1: 291.9

**C13H20FNO2S (±3 kJ/mol)**

- COC(=O)[C@H]1CC[C@H]2CCC[C@]23CN[C@H](F)S[C@H]13: 0.0
- CC[C@H](F)[C@@](C)(CS(C)(=O)=O)c1cccnc1C: 74.3

**C7H14N2O3S (±2 kJ/mol)**

- CS[C@H](CNC(C)=O)C(=O)NCO: 0.0
- CS(=O)(=O)C1CCN(C(N)=O)CC1: 30.8
- CN(C)[C@H](CC(=O)O)C(=O)NCS: 39.6
- CS(=O)(=O)N1CCC(C(N)=O)CC1: 44.2
- CS(=O)(=O)[C@H]1CCC[C@@H](C(N)=O)N1: 46.5
- CC(=O)N[C@H]1CCN(S(C)(=O)=O)C1: 69.2
- CC(=O)N1CCN(S(C)(=O)=O)CC1: 88.1
- CC(=O)NCNS(=O)(=O)CC1CC1: 131.7
- CS(=O)(=O)CNC(=O)NCC1CC1: 135.5
- CC(=O)NCS(=O)(=O)NCC1CC1: 144.0
- CC(=O)NN1CC[C@H](S(C)(=O)=O)C1: 176.3
- CCCNC(=O)[C@H](CSC)[N+](=O)[O-]: 307.8

**C17H33NSSi (±4 kJ/mol)**

- C[C@H]1CC[C@H]2[C@H](C1)[C@@H]([Si](C)(C)C)C[C@@H]1S[C@@H](CN)C[C@H]21: 0.0
- CS[C@]12CCC[C@@H]([Si](C)(C)C)[C@@H]1CN[C@H]1CCCC[C@@H]12: 34.6

**C13H14N2O2 (±1.1 kJ/mol)**

- C=C/C=C(\C(=O)NC(C)=O)c1ccc(N)cc1: 0.0
- C=C/C=C(/C(=O)NC(C)=O)c1ccc(N)cc1: 4.2